## Vibrations of N#CC(=S)CCl, C3H2ClNS (calculated, gas phase, harmonic)

Frequencies (harmonic, cm-1): 52, 130, 197, 299, 323, 540, 571, 713, 774, 913, 1115, 1200, 1263, 1310, 1476, 2255, 3088, 3175
Zero-point energy: 27.7 kcal/mol
Entropy at 298.15 K (vibrations below 60 cm^-1 counted as 60): 346.4 J/(mol K)
Rotational constants (GHz): 3.027, 1.710, 1.173